**Calculated conformers (gas phase, atoms numbered as in the SMILES, hydrogens last, ±0.1 kcal/mol)**

O=C[C@H]1C[C@@H]1c1ccc(C(F)(F)F)cc1:

| conformer | shape | ΔE (kcal/mol) |
| --- | --- | --- |
| 1 | O1-C2-C3-C4 -29°; C4-C5-C6-C7 150°; C8-C9-C10-F11 -163° | 0.00 |
| 2 | O1-C2-C3-C4 -30°; C4-C5-C6-C7 152°; C8-C9-C10-F11 49° | 0.02 |
| 3 | O1-C2-C3-C4 148°; C4-C5-C6-C7 47°; C8-C9-C10-F11 6° | 1.46 |
| 4 | O1-C2-C3-C4 147°; C4-C5-C6-C7 -123°; C8-C9-C10-F11 152° | 1.52 |

O=C[C@H]1C[C@@H]1c1ccc(F)cc1:

| conformer | shape | ΔE (kcal/mol) |
| --- | --- | --- |
| 1 | O1-C2-C3-C4 -32°; C4-C5-C6-C7 -132° | 0.00 |
| 2 | O1-C2-C3-C4 147°; C4-C5-C6-C7 -138° | 0.34 |
| 3 | O1-C2-C3-C4 148°; C4-C5-C6-C7 -123° | 0.40 |

O=C[C@H]1C[C@@H]1c1ccc([N+](=O)[O-])cc1:

| conformer | shape | ΔE (kcal/mol) |
| --- | --- | --- |
| 1 | O1-C2-C3-C4 -31°; C4-C5-C6-C7 150°; C8-C9-N10-O11 0° | 0.00 |
| 2 | O1-C2-C3-C4 149°; C4-C5-C6-C7 -138°; C8-C9-N10-O11 180° | 1.66 |

O=[N+]([O-])[C@H]1C[C@@H]1CCl:

| conformer | shape | ΔE (kcal/mol) |
| --- | --- | --- |
| 1 | O1-N2-C4-C5 149°; C5-C6-C7-Cl8 82° | 0.00 |
| 2 | O1-N2-C4-C5 -127°; C5-C6-C7-Cl8 -36° | 4.18 |

14
O=[N+]([O-])[C@H]1C[C@@H]1CCl conformer 1, 0.00 kcal/mol
O 1.9866 -2.2089 0.7793
N 1.7555 -1.1407 0.2337
O 2.4852 -0.5847 -0.5730
C 0.4919 -0.4886 0.5812
C 0.4475 1.0098 0.5511
C -0.2332 0.2304 -0.5229
C -1.7243 0.1248 -0.5419
Cl -2.4445 1.5818 -1.2828
H -0.0418 -1.0547 1.3248
H -0.1639 1.4806 1.3061
H 1.3675 1.5078 0.2904
H 0.2644 0.2161 -1.4816
H -2.1303 0.0511 0.4639
H -2.0606 -0.7249 -1.1283

14
O=[N+]([O-])[C@H]1C[C@@H]1CCl conformer 2, 4.18 kcal/mol
O -0.0392 2.6782 0.2795
N -0.5969 1.7882 0.9049
O -1.5310 1.9454 1.6748
C -0.0717 0.4165 0.7388
C -1.0194 -0.6666 0.3564
C -0.0175 -0.1344 -0.6385
C 1.1650 -0.9255 -1.1227
Cl 1.8653 -1.9644 0.1486
H 0.7244 0.2224 1.4410
H -0.8436 -1.6353 0.7978
H -2.0523 -0.3897 0.2140
H -0.4237 0.5159 -1.4028
H 1.9606 -0.2651 -1.4552
H 0.8799 -1.5856 -1.9366